Computed acidities (isolated molecules, 298.15 K, machine-learned potential, ±0.5 kcal/mol)

CCN=CCCO

ion formed: atom, deprotonation enthalpy (kcal/mol)
- CCN=CCC[O-]: O, 374.0

CCN=CCNC(C)=O

- CCN=CC[N-]C(C)=O: N, 357.5
- [CH2-]C(=O)NCC=NCC: C, 375.0

CCN=CCOC(C)=O

- [CH2-]C(=O)OCC=NCC: C, 367.2

CCN=CCS(C)(=O)=O

- CCN=C[CH-]S(C)(=O)=O: C, 345.1
- [CH2-]S(=O)(=O)CC=NCC: C, 363.5

CN(C)CC=NCC#N

- CN(C)CC=N[CH-]C#N: C, 354.3

CN(C)CC=NCCN

- CN(C)CC=NCC[NH-]: N, 390.6